Conformers, computed (isolated molecules, atoms numbered as in the SMILES, hydrogens last, ±0.4 kJ/mol)

C#CC/C=C/C=C/C=C\c1ccccc1:

{"conformer": "1", "shape": "C2-C3-C4-C5 -1°; C4-C5-C6-C7 180°; C6-C7-C8-C9 -176°; C8-C9-C10-C11 40°", "relative_energy_kj_per_mol": 0.0}
{"conformer": "2", "shape": "C2-C3-C4-C5 126°; C4-C5-C6-C7 -179°; C6-C7-C8-C9 177°; C8-C9-C10-C11 141°", "relative_energy_kj_per_mol": 2.5}
{"conformer": "3", "shape": "C2-C3-C4-C5 -122°; C4-C5-C6-C7 -179°; C6-C7-C8-C9 177°; C8-C9-C10-C11 -40°", "relative_energy_kj_per_mol": 2.7}
{"conformer": "4", "shape": "C2-C3-C4-C5 0°; C4-C5-C6-C7 27°; C6-C7-C8-C9 -176°; C8-C9-C10-C11 41°", "relative_energy_kj_per_mol": 12.7}
{"conformer": "5", "shape": "C2-C3-C4-C5 0°; C4-C5-C6-C7 179°; C6-C7-C8-C9 36°; C8-C9-C10-C11 -140°", "relative_energy_kj_per_mol": 16.5}

C#CC/C=C/C=C\C=C\c1ccccc1:

{"conformer": "1", "shape": "C2-C3-C4-C5 0°; C4-C5-C6-C7 -180°; C6-C7-C8-C9 -179°; C8-C9-C10-C11 4°", "relative_energy_kj_per_mol": 0.0}
{"conformer": "2", "shape": "C2-C3-C4-C5 124°; C4-C5-C6-C7 179°; C6-C7-C8-C9 -179°; C8-C9-C10-C11 -177°", "relative_energy_kj_per_mol": 3.5}
{"conformer": "3", "shape": "C2-C3-C4-C5 124°; C4-C5-C6-C7 -179°; C6-C7-C8-C9 179°; C8-C9-C10-C11 173°", "relative_energy_kj_per_mol": 3.6}
{"conformer": "4", "shape": "C2-C3-C4-C5 1°; C4-C5-C6-C7 42°; C6-C7-C8-C9 -174°; C8-C9-C10-C11 4°", "relative_energy_kj_per_mol": 13.4}
{"conformer": "5", "shape": "C2-C3-C4-C5 0°; C4-C5-C6-C7 41°; C6-C7-C8-C9 -173°; C8-C9-C10-C11 12°", "relative_energy_kj_per_mol": 13.4}

NNc1cc(Br)ncc1C(F)F:

{"conformer": "1", "shape": "H13-N1-N2-C3 104°; N1-N2-C3-C4 13°; C8-C9-C10-F11 117°", "relative_energy_kj_per_mol": 0.0}
{"conformer": "2", "shape": "H13-N1-N2-C3 -76°; N1-N2-C3-C4 12°; C8-C9-C10-F11 -124°", "relative_energy_kj_per_mol": 3.0}
{"conformer": "3", "shape": "H13-N1-N2-C3 142°; N1-N2-C3-C4 -10°; C8-C9-C10-F11 6°", "relative_energy_kj_per_mol": 3.5}
{"conformer": "4", "shape": "H13-N1-N2-C3 90°; N1-N2-C3-C4 -156°; C8-C9-C10-F11 -24°", "relative_energy_kj_per_mol": 19.4}
{"conformer": "5", "shape": "H13-N1-N2-C3 95°; N1-N2-C3-C4 132°; C8-C9-C10-F11 -97°", "relative_energy_kj_per_mol": 21.0}

18
NNc1cc(Br)ncc1C(F)F conformer 1, 0.0 kJ/mol
N 0.886 -2.548 0.236
N -0.118 -1.587 0.058
C 0.251 -0.277 -0.064
C 1.578 0.103 -0.271
C 1.848 1.453 -0.426
Br 3.651 1.959 -0.708
N 0.970 2.439 -0.392
C -0.296 2.060 -0.189
C -0.715 0.753 -0.023
C -2.162 0.490 0.184
F -2.684 -0.268 -0.821
F -2.373 -0.233 1.331
H 0.912 -2.858 1.199
H 0.689 -3.339 -0.359
H -1.024 -1.774 0.453
H 2.360 -0.637 -0.308
H -1.027 2.859 -0.156
H -2.746 1.405 0.257

18
NNc1cc(Br)ncc1C(F)F conformer 2, 3.0 kJ/mol
N -1.512 1.715 1.596
N -1.249 0.477 0.989
C -0.107 0.270 0.250
C 0.955 1.172 0.251
C 2.074 0.855 -0.510
Br 3.508 2.092 -0.513
N 2.236 -0.228 -1.238
C 1.215 -1.099 -1.217
C 0.046 -0.912 -0.507
C -1.016 -1.963 -0.472
F -2.213 -1.448 -0.903
F -0.714 -2.993 -1.291
H -0.937 1.803 2.422
H -1.286 2.476 0.965
H -2.088 0.056 0.629
H 0.928 2.088 0.818
H 1.350 -2.000 -1.798
H -1.189 -2.362 0.528

18
NNc1cc(Br)ncc1C(F)F conformer 3, 3.5 kJ/mol
N -0.273 -1.232 2.394
N -0.791 -0.743 1.179
C 0.086 -0.057 0.362
C 1.357 0.322 0.784
C 2.140 1.040 -0.108
Br 3.874 1.551 0.460
N 1.799 1.403 -1.328
C 0.570 1.043 -1.718
C -0.316 0.327 -0.933
C -1.701 0.032 -1.406
F -1.879 0.419 -2.687
F -1.945 -1.322 -1.365
H -0.982 -1.127 3.105
H -0.036 -2.213 2.311
H -1.420 -1.361 0.691
H 1.712 0.062 1.767
H 0.278 1.352 -2.711
H -2.472 0.504 -0.797

18
NNc1cc(Br)ncc1C(F)F conformer 4, 19.4 kJ/mol
N 0.582 -2.364 0.010
N -0.046 -1.490 0.915
C -0.124 -0.146 0.597
C -0.262 0.748 1.665
C -0.396 2.094 1.391
Br -0.571 3.289 2.849
N -0.400 2.632 0.186
C -0.273 1.771 -0.827
C -0.136 0.391 -0.702
C -0.004 -0.422 -1.959
F -0.552 0.255 -3.006
F 1.310 -0.600 -2.274
H 1.574 -2.442 0.205
H 0.155 -3.273 0.098
H 0.169 -1.646 1.889
H -0.262 0.394 2.686
H -0.290 2.205 -1.815
H -0.473 -1.396 -1.908